**Proton affinities, computed (gas phase, 298.15 K, machine-learned potential, ±0.5 kcal/mol)**

CC(C)c1ncon1

| ion formed | atom | proton affinity (kcal/mol) |
| --- | --- | --- |
| CC(C)c1noc[nH+]1 | N | 202.8 |
| CC(C)c1nco[nH+]1 | N | 199.3 |

CC(C)c1nn[nH]n1

| ion formed | atom | proton affinity (kcal/mol) |
| --- | --- | --- |
| CC(C)c1n[nH]n[nH+]1 | N | 208.0 |
| CC(C)c1nn[nH][nH+]1 | N | 193.3 |
| CC(C)c1n[nH][nH+]n1 | N | 191.4 |